Isomers (computed, isolated molecules, 298.15 K)

**C16H16N2O3 (±0.3 kcal/mol)**

isomer: relative enthalpy (kcal/mol)
- CCc1cc(/C=C/[C@@H]2CO2)cc(OC(=O)c2cc[nH]n2)c1: 0.0
- CCc1cc(/C=C\[C@@H]2CO2)cc(OC(=O)c2cc[nH]n2)c1: 1.1

**C22H36O2 (±1 kcal/mol)**

- O=C(C1CCCCC1)[C@@H]1CCO[C@@H]2CCCCC[C@]23CCCC[C@@H]13: 0.0
- CC(=O)[C@@H]1O[C@H]1[C@@H](C)[C@H]1CCCC[C@@]23CCCC[C@H]2CCCC[C@H]13: 28.9
- C[C@@H]([C@@H]1CC[C@H]2C[C@H]2[C@@H]2OCC[C@@H]12)[C@@]12CCCC[C@@H]1CCCCO2: 29.7

**C6H12BF3N2O5S (±0.3 kcal/mol)**

- N[C@@]1(B(O)O)OCC[C@H](S(N)(=O)=O)[C@@H]1C(F)(F)F: 0.0
- N[C@@]1(B(O)O)OCC[C@H](S(N)(=O)=O)[C@H]1C(F)(F)F: 0.5
- N[C@@]1(B(O)O)OCC[C@@H](S(N)(=O)=O)[C@H]1C(F)(F)F: 1.6
- N[C@@]1(B(O)O)OCC[C@@H](S(N)(=O)=O)[C@@H]1C(F)(F)F: 1.6